Conformers (computed, gas phase, atoms numbered as in the SMILES, hydrogens last, machine-learned potential, ±0.004 eV):

**C#COc1ccccc1[Si](C)(C)CC(=O)O**

conformer	shape	energy above the lowest (eV)
1	C2-O3-C4-C5 -3°; C8-C9-Si10-C11 -121°; C9-Si10-C13-C14 -47°; Si10-C13-C14-O15 -78°; C13-C14-O16-H30 -176°	0.000
2	C2-O3-C4-C5 -1°; C8-C9-Si10-C11 -121°; C9-Si10-C13-C14 -177°; Si10-C13-C14-O15 86°; C13-C14-O16-H30 178°	0.020
3	C2-O3-C4-C5 -1°; C8-C9-Si10-C11 -118°; C9-Si10-C13-C14 70°; Si10-C13-C14-O15 -96°; C13-C14-O16-H30 -178°	0.022
4	C2-O3-C4-C5 -1°; C8-C9-Si10-C11 -117°; C9-Si10-C13-C14 -178°; Si10-C13-C14-O15 -83°; C13-C14-O16-H30 -178°	0.042
5	C2-O3-C4-C5 -2°; C8-C9-Si10-C11 -119°; C9-Si10-C13-C14 -80°; Si10-C13-C14-O15 -80°; C13-C14-O16-H30 -178°	0.048

**C#COc1cn[nH]c1SC**

conformer	shape	energy above the lowest (eV)
1	C2-O3-C4-C5 0°; N7-C8-S9-C10 108°	0.000
2	C2-O3-C4-C5 -126°; N7-C8-S9-C10 92°	0.034
3	C2-O3-C4-C5 -137°; N7-C8-S9-C10 -122°	0.056

**C#COc1nnc(Cl)[nH]1**

conformer	shape	energy above the lowest (eV)
1	C2-O3-C4-N5 1°	0.000
2	C2-O3-C4-N5 -179°	0.009

**C#CSC(=O)[C@H]1CSC[C@@H](P(C)C)C1**

conformer	shape	energy above the lowest (eV)
1	C2-S3-C4-O5 -3°; S3-C4-C6-C7 141°; C9-C10-P11-C12 -168°; C4 on C6 equatorial; P11 on C10 equatorial	0.000
2	C2-S3-C4-O5 -2°; S3-C4-C6-C7 134°; C9-C10-P11-C12 47°; C4 on C6 equatorial; P11 on C10 equatorial	0.030
3	C2-S3-C4-O5 -1°; S3-C4-C6-C7 -62°; C9-C10-P11-C12 -177°; C4 on C6 equatorial; P11 on C10 equatorial	0.100

**C#CS[C@H](C#N)C(=O)c1cc(OC)c([C@@H](N(C)C)[N+](=O)[O-])nn1**

conformer	shape	energy above the lowest (eV)
1	C2-S3-C4-C5 57°; S3-C4-C7-O8 101°; C4-C7-C9-C10 170°; C10-C11-O12-C13 -4°; C11-C14-C15-N16 176°	0.000
2	C2-S3-C4-C5 -66°; S3-C4-C7-O8 11°; C4-C7-C9-C10 -170°; C10-C11-O12-C13 -3°; C11-C14-C15-N16 175°	0.076
3	C2-S3-C4-C5 -90°; S3-C4-C7-O8 89°; C4-C7-C9-C10 170°; C10-C11-O12-C13 0°; C11-C14-C15-N16 89°	0.091
4	C2-S3-C4-C5 -155°; S3-C4-C7-O8 -110°; C4-C7-C9-C10 -179°; C10-C11-O12-C13 5°; C11-C14-C15-N16 -87°	0.116
5	C2-S3-C4-C5 -151°; S3-C4-C7-O8 -110°; C4-C7-C9-C10 -180°; C10-C11-O12-C13 -4°; C11-C14-C15-N16 177°	0.119

**C#CSC(F)(F)c1noc(P(C)C)n1**

conformer	shape	energy above the lowest (eV)
1	C2-S3-C4-F5 -66°; S3-C4-C7-N8 -114°; O9-C10-P11-C12 154°	0.000
2	C2-S3-C4-F5 -175°; S3-C4-C7-N8 118°; O9-C10-P11-C12 -47°	0.000
3	C2-S3-C4-F5 176°; S3-C4-C7-N8 -114°; O9-C10-P11-C12 -149°	0.003
4	C2-S3-C4-F5 68°; S3-C4-C7-N8 130°; O9-C10-P11-C12 149°	0.039
5	C2-S3-C4-F5 -50°; S3-C4-C7-N8 130°; O9-C10-P11-C12 -159°	0.041